Conformers (computed, gas phase, atoms numbered as in the SMILES, hydrogens last, ±0.1 kcal/mol)

C=C[C@@H]1COCCC[C@H]1C#Cn1nnc(C(=O)Nc2nnsn2)n1

| conformer | shape | energy above the lowest (kcal/mol) |
| --- | --- | --- |
| 1 | C1-C2-C3-C4 -125°; N14-C15-C16-O17 -180°; C15-C16-N18-C19 180°; C16-N18-C19-N20 -179° | 0.00 |
| 2 | C1-C2-C3-C4 -124°; N14-C15-C16-O17 1°; C15-C16-N18-C19 -180°; C16-N18-C19-N20 -179° | 1.15 |
| 3 | C1-C2-C3-C4 -126°; N14-C15-C16-O17 -179°; C15-C16-N18-C19 -179°; C16-N18-C19-N20 -5° | 1.71 |
| 4 | C1-C2-C3-C4 -124°; N14-C15-C16-O17 -179°; C15-C16-N18-C19 180°; C16-N18-C19-N20 -1° | 1.75 |
| 5 | C1-C2-C3-C4 2°; N14-C15-C16-O17 180°; C15-C16-N18-C19 -180°; C16-N18-C19-N20 0° | 2.64 |

C=C[C@@H]1COCS[C@@H]2CCCCC[C@@H](OC(F)(F)F)[C@@H]12

| conformer | shape | energy above the lowest (kcal/mol) |
| --- | --- | --- |
| 1 | C1-C2-C3-C4 -105°; C13-C14-O15-C16 -94°; C14-O15-C16-F17 52° | 0.00 |
| 2 | C1-C2-C3-C4 -100°; C13-C14-O15-C16 -123°; C14-O15-C16-F17 -58° | 0.85 |
| 3 | C1-C2-C3-C4 55°; C13-C14-O15-C16 -96°; C14-O15-C16-F17 -67° | 1.92 |
| 4 | C1-C2-C3-C4 -107°; C13-C14-O15-C16 -92°; C14-O15-C16-F17 175° | 2.80 |
| 5 | C1-C2-C3-C4 95°; C13-C14-O15-C16 -88°; C14-O15-C16-F17 58° | 3.86 |

C=C[C@@H]1COCS[C@@H]2CCCCC[C@H](OC(F)(F)F)[C@@H]12

| conformer | shape | energy above the lowest (kcal/mol) |
| --- | --- | --- |
| 1 | C1-C2-C3-C4 -111°; C13-C14-O15-C16 132°; C14-O15-C16-F17 176° | 0.00 |
| 2 | C1-C2-C3-C4 39°; C13-C14-O15-C16 130°; C14-O15-C16-F17 -63° | 0.72 |
| 3 | C1-C2-C3-C4 -110°; C13-C14-O15-C16 110°; C14-O15-C16-F17 -61° | 2.37 |
| 4 | C1-C2-C3-C4 -117°; C13-C14-O15-C16 70°; C14-O15-C16-F17 157° | 2.74 |
| 5 | C1-C2-C3-C4 -113°; C13-C14-O15-C16 128°; C14-O15-C16-F17 178° | 3.49 |

C=C[C@@H]1COCS[C@@H]2CCCCC[C@H](OC(F)(F)F)[C@H]12

| conformer | shape | energy above the lowest (kcal/mol) |
| --- | --- | --- |
| 1 | C1-C2-C3-C4 -111°; C13-C14-O15-C16 103°; C14-O15-C16-F17 -56° | 0.00 |
| 2 | C1-C2-C3-C4 -119°; C13-C14-O15-C16 97°; C14-O15-C16-F17 -176° | 1.20 |
| 3 | C1-C2-C3-C4 -113°; C13-C14-O15-C16 93°; C14-O15-C16-F17 62° | 1.47 |
| 4 | C1-C2-C3-C4 12°; C13-C14-O15-C16 70°; C14-O15-C16-F17 41° | 2.67 |
| 5 | C1-C2-C3-C4 8°; C13-C14-O15-C16 92°; C14-O15-C16-F17 -178° | 2.82 |

C=C[C@@H]1COOC[C@H](S(=O)(=O)Nc2ccc(F)nc2)C1

| conformer | shape | energy above the lowest (kcal/mol) |
| --- | --- | --- |
| 1 | C1-C2-C3-C4 -115°; C7-C8-S9-O10 170°; C8-S9-N12-C13 57°; S9-N12-C13-C14 53° | 0.00 |
| 2 | C1-C2-C3-C4 -116°; C7-C8-S9-O10 39°; C8-S9-N12-C13 70°; S9-N12-C13-C14 57° | 0.27 |
| 3 | C1-C2-C3-C4 119°; C7-C8-S9-O10 172°; C8-S9-N12-C13 59°; S9-N12-C13-C14 56° | 0.53 |
| 4 | C1-C2-C3-C4 -112°; C7-C8-S9-O10 40°; C8-S9-N12-C13 70°; S9-N12-C13-C14 -120° | 1.82 |
| 5 | C1-C2-C3-C4 -111°; C7-C8-S9-O10 -79°; C8-S9-N12-C13 -92°; S9-N12-C13-C14 -152° | 2.02 |

C=C[C@@H]1CS[C@@H](C(F)F)[C@@H](SC)C1

| conformer | shape | energy above the lowest (kcal/mol) |
| --- | --- | --- |
| 1 | C1-C2-C3-C4 -118°; S5-C6-C7-F8 -66°; C6-C10-S11-C12 -146°; C2 on C3 equatorial; C7 on C6 equatorial; S11 on C10 axial | 0.00 |
| 2 | C1-C2-C3-C4 120°; S5-C6-C7-F8 -65°; C6-C10-S11-C12 -146°; C2 on C3 equatorial; C7 on C6 equatorial; S11 on C10 axial | 0.36 |
| 3 | C1-C2-C3-C4 2°; S5-C6-C7-F8 -67°; C6-C10-S11-C12 -144°; C2 on C3 equatorial; C7 on C6 equatorial; S11 on C10 axial | 0.41 |
| 4 | C1-C2-C3-C4 -130°; S5-C6-C7-F8 -61°; C6-C10-S11-C12 -62°; C2 on C3 axial; C7 on C6 axial; S11 on C10 equatorial | 1.18 |
| 5 | C1-C2-C3-C4 -1°; S5-C6-C7-F8 -64°; C6-C10-S11-C12 -64°; C2 on C3 axial; C7 on C6 axial; S11 on C10 equatorial | 1.64 |